**Vibrations, calculated (isolated molecules, harmonic)**

OC[C@@H](Br)CC[C@H]1CO1, C6H11BrO2:

Vibrational wavenumbers, cm⁻¹: 51, 73, 94, 115, 187, 217, 273, 281, 331, 394, 409, 500, 604, 648, 773, 827, 854, 921, 932, 951, 1001, 1029, 1080, 1101, 1129, 1148, 1162, 1177, 1196, 1232, 1245, 1273, 1291, 1343, 1368, 1377, 1414, 1420, 1459, 1480, 1492, 1517, 1536, 3044, 3046, 3056, 3093, 3108, 3113, 3115, 3123, 3128, 3209, 3802
Zero-point energy: 4.571 eV
Entropy at 298.15 K (vibrations below 60 cm^-1 counted as 60): 424.7 J/(mol K)
Rotational constants (GHz): 2.094, 0.541, 0.499

OC[C@@H](Br)CCCc1ccccc1, C11H15BrO:

Vibrational wavenumbers, cm⁻¹: 20, 30, 43, 87, 99, 139, 170, 204, 252, 313, 322, 357, 386, 411, 439, 502, 531, 577, 629, 663, 711, 750, 767, 816, 860, 875, 922, 931, 954, 987, 1004, 1005, 1020, 1032, 1050, 1080, 1095, 1120, 1131, 1152, 1173, 1199, 1216, 1229, 1235, 1268, 1280, 1330, 1333, 1355, 1364, 1376, 1399, 1419, 1425, 1479, 1487, 1494, 1501, 1505, 1533, 1632, 1654, 3022, 3026, 3032, 3038, 3076, 3083, 3088, 3091, 3101, 3165, 3171, 3186, 3195, 3207, 3796
Zero-point energy: 6.484 eV
Entropy at 298.15 K (vibrations below 60 cm^-1 counted as 60): 489.3 J/(mol K)
Rotational constants (GHz): 1.242, 0.234, 0.214

OC[C@@H](Br)CCc1ccc(Cl)cc1, C10H12BrClO:

Vibrational wavenumbers, cm⁻¹: 24, 38, 41, 99, 123, 147, 182, 242, 264, 310, 339, 378, 381, 394, 416, 450, 499, 543, 557, 643, 648, 730, 794, 824, 843, 872, 936, 965, 974, 983, 1020, 1036, 1084, 1110, 1115, 1120, 1125, 1170, 1197, 1206, 1222, 1237, 1285, 1311, 1318, 1337, 1372, 1391, 1403, 1433, 1440, 1474, 1497, 1503, 1532, 1621, 1647, 3014, 3019, 3052, 3077, 3082, 3103, 3115, 3171, 3181, 3211, 3212, 3798
Zero-point energy: 5.448 eV
Entropy at 298.15 K (vibrations below 60 cm^-1 counted as 60): 487.1 J/(mol K)
Rotational constants (GHz): 0.952, 0.218, 0.217